**Calculated electron affinities of radicals (isolated molecules, 298.15 K, machine-learned potential, ±0.5 kcal/mol)**

radical	anion	electron affinity (kcal/mol)
CC(C)(C)C([O])CCF	CC(C)(C)C([O-])CCF	53.9
COC1CCC[C](C#N)C1	COC1CCC[C-](C#N)C1	32.7
[C]#CCC(=O)CC(F)(F)F	[C-]#CCC(=O)CC(F)(F)F	81.7
C#C[CH]C(=O)CC(F)(F)F	C#C[CH-]C(=O)CC(F)(F)F	58.5
C#CCC(=O)[CH]C(F)(F)F	C#CCC(=O)[CH-]C(F)(F)F	67.1